A relaxed molecule, calculated positions (pm). Atoms in the order of the SMILES, hydrogens last

**CP(C)c1ccc(-c2ccc([N+](=O)[O-])cc2)s1**

Positions:
C1 227.1 -378.4 -122.2
P2 234.0 -342.9 58.0
C3 85.1 -436.2 111.7
C4 170.3 -173.3 60.3
C5 235.1 -65.4 115.4
C6 164.5 56.6 101.1
C7 44.9 41.6 35.4
C8 -53.8 144.9 3.6
C9 -12.9 277.7 -14.0
C10 -104.8 377.1 -43.1
C11 -238.6 342.5 -55.5
N12 -336.4 447.0 -86.9
O13 -453.2 413.5 -99.1
O14 -295.0 561.4 -99.1
C15 -282.6 212.0 -39.3
C16 -189.6 113.7 -9.4
S17 20.6 -123.0 -9.2
H18 128.0 -360.8 -164.1
H19 299.4 -315.9 -174.1
H20 254.3 -482.8 -138.3
H21 63.9 -413.6 216.0
H22 -2.7 -413.1 51.4
H23 106.3 -542.8 103.5
H24 330.6 -74.9 165.1
H25 198.8 151.2 140.3
H26 92.0 302.6 -6.9
H27 -74.8 479.7 -57.2
H28 -387.6 189.6 -49.1
H29 -222.8 12.0 5.6